# Enthalpies of homolysis, calculated (isolated molecules, 298.15 K, some bonds left out, ±2 kJ/mol)

## CC(=O)NCOC(=O)C(O)F

| bond | radicals formed | enthalpy of homolysis (kJ/mol) |
| --- | --- | --- |
| C-C | [CH3] + O=[C]NCOC(=O)C(O)F | 376.1 |
| C-C | CC(=O)NCO[C]=O + O[CH]F | 378.8 |
| C-H | CC(=O)NCOC(=O)[C](O)F + [H] | 390.8 |
| C-O | CC(=O)NCOC(=O)[CH]F + [OH] | 407.7 |
| C-N | C[C]=O + [NH]COC(=O)C(O)F | 410.6 |
| C-H | [CH2]C(=O)NCOC(=O)C(O)F + [H] | 411.9 |
| C-H | CC(=O)N[CH]OC(=O)C(O)F + [H] | 414.1 |
| C-N | CC([NH])=O + [CH2]OC(=O)C(O)F | 415.6 |
| C-F | CC(=O)NCOC(=O)[CH]O + [F] | 425.8 |
| C-O | CC(=O)NC[O] + O=[C]C(O)F | 428.9 |
| O-H | CC(=O)NCOC(=O)C([O])F + [H] | 455.0 |
| N-H | CC(=O)[N]COC(=O)C(O)F + [H] | 467.6 |

## COC1(S(C)(=O)=O)CS1

| bond | radicals formed | enthalpy of homolysis (kJ/mol) |
| --- | --- | --- |
| C-S | CO[C]1CS1 + C[S](=O)=O | 284.9 |
| C-S | COC1([S](=O)=O)CS1 + [CH3] | 300.7 |
| C-O | C[O] + CS(=O)(=O)[C]1CS1 | 369.5 |
| C-H | [CH2]OC1(S(C)(=O)=O)CS1 + [H] | 415.8 |
| C-H | COC1(S(C)(=O)=O)[CH]S1 + [H] | 424.5 |
| C-H | [CH2]S(=O)(=O)C1(OC)CS1 + [H] | 437.5 |

## C=CCOc1cccc(F)c1

| bond | radicals formed | enthalpy of homolysis (kJ/mol) |
| --- | --- | --- |
| C-O | [CH2]C=C + [O]c1cccc(F)c1 | 219.4 |
| C-H | C=C[CH]Oc1cccc(F)c1 + [H] | 343.8 |
| C-C | [CH]=C + [CH2]Oc1cccc(F)c1 | 410.5 |
| C-O | C=CC[O] + Fc1c[c]ccc1 | 427.4 |
| C-H | C=[C]COc1cccc(F)c1 + [H] | 456.2 |
| C-H | [CH]=CCOc1cccc(F)c1 + [H] | 466.9 |
| C-H | C=CCOc1c[c]cc(F)c1 + [H] | 472.5 |
| C-H | C=CCOc1[c]ccc(F)c1 + [H] | 475.2 |
| C-H | C=CCOc1[c]c(F)ccc1 + [H] | 482.7 |
| C-H | C=CCOc1cc[c]c(F)c1 + [H] | 486.2 |
| C-F | C=CCOc1c[c]ccc1 + [F] | 529.0 |

## CC(=O)NCC=NCCc1ccccc1

| bond | radicals formed | enthalpy of homolysis (kJ/mol) |
| --- | --- | --- |
| C-C | [CH2]N=CCNC(C)=O + [CH2]c1ccccc1 | 285.7 |
| C-H | CC(=O)N[CH]C=NCCc1ccccc1 + [H] | 334.4 |
| C-N | CC(=O)NCC=[N] + [CH2]Cc1ccccc1 | 334.7 |
| C-C | [CH2]NC(C)=O + [CH]=NCCc1ccccc1 | 363.5 |
| C-N | CC([NH])=O + [CH2]C=NCCc1ccccc1 | 363.7 |
| C-C | [CH3] + O=[C]NCC=NCCc1ccccc1 | 370.8 |
| C-H | CC(=O)NCC=N[CH]Cc1ccccc1 + [H] | 377.1 |
| C-H | CC(=O)NCC=NC[CH]c1ccccc1 + [H] | 379.9 |
| C-N | C[C]=O + [NH]CC=NCCc1ccccc1 | 410.1 |
| C-H | [CH2]C(=O)NCC=NCCc1ccccc1 + [H] | 411.8 |
| C-H | CC(=O)NC[C]=NCCc1ccccc1 + [H] | 416.6 |
| C-C | [CH2]CN=CCNC(C)=O + [c]1ccccc1 | 437.7 |
| N-H | CC(=O)[N]CC=NCCc1ccccc1 + [H] | 458.9 |
| C-H | CC(=O)NCC=NCCc1c[c]ccc1 + [H] | 471.4 |
| C-H | CC(=O)NCC=NCCc1[c]cccc1 + [H] | 472.3 |
| C-H | CC(=O)NCC=NCCc1cc[c]cc1 + [H] | 472.7 |

## CC(=O)Nc1ccc(C#N)nn1

| bond | radicals formed | enthalpy of homolysis (kJ/mol) |
| --- | --- | --- |
| C-N | C[C]=O + N#Cc1ccc([NH])nn1 | 374.3 |
| C-C | [CH3] + N#Cc1ccc(N[C]=O)nn1 | 378.2 |
| C-H | [CH2]C(=O)Nc1ccc(C#N)nn1 + [H] | 410.0 |
| N-H | CC(=O)[N]c1ccc(C#N)nn1 + [H] | 451.7 |
| C-H | CC(=O)Nc1c[c]c(C#N)nn1 + [H] | 474.3 |
| C-H | CC(=O)Nc1[c]cc(C#N)nn1 + [H] | 474.3 |
| C-N | CC([NH])=O + N#Cc1cc[c]nn1 | 476.9 |
| C-C | CC(=O)Nc1cc[c]nn1 + [C]#N | 532.9 |

## CNC(=O)C(N)CF

| bond | radicals formed | enthalpy of homolysis (kJ/mol) |
| --- | --- | --- |
| C-C | CNC(=O)[CH]N + [CH2]F | 320.1 |
| C-C | CN[C]=O + N[CH]CF | 340.0 |
| C-H | CNC(=O)[C](N)CF + [H] | 350.9 |
| C-N | CNC(=O)[CH]CF + [NH2] | 354.8 |
| C-H | [CH2]NC(=O)C(N)CF + [H] | 390.2 |
| C-N | [CH3] + [NH]C(=O)C(N)CF | 409.5 |
| C-N | C[NH] + NC([C]=O)CF | 413.9 |
| N-H | CNC(=O)C([NH])CF + [H] | 421.1 |
| C-H | CNC(=O)C(N)[CH]F + [H] | 422.5 |
| N-H | C[N]C(=O)C(N)CF + [H] | 457.1 |
| C-F | [CH2]C(N)C(=O)NC + [F] | 475.1 |

## CSC(NC(C)=O)c1ccccc1

| bond | radicals formed | enthalpy of homolysis (kJ/mol) |
| --- | --- | --- |
| C-S | C[S] + CC(=O)N[CH]c1ccccc1 | 235.4 |
| C-S | [CH3] + CC(=O)NC([S])c1ccccc1 | 314.2 |
| C-N | CS[CH]c1ccccc1 + CC([NH])=O | 331.8 |
| C-H | CS[C](NC(C)=O)c1ccccc1 + [H] | 351.4 |
| C-C | CSC(N[C]=O)c1ccccc1 + [CH3] | 369.9 |
| C-C | CS[CH]NC(C)=O + [c]1ccccc1 | 393.2 |
| C-N | CSC([NH])c1ccccc1 + C[C]=O | 394.5 |
| C-H | [CH2]SC(NC(C)=O)c1ccccc1 + [H] | 395.3 |
| C-H | [CH2]C(=O)NC(SC)c1ccccc1 + [H] | 411.9 |
| N-H | CSC([N]C(C)=O)c1ccccc1 + [H] | 439.0 |
| C-H | CSC(NC(C)=O)c1c[c]ccc1 + [H] | 471.9 |
| C-H | CSC(NC(C)=O)c1cc[c]cc1 + [H] | 472.6 |
| C-H | CSC(NC(C)=O)c1[c]cccc1 + [H] | 474.0 |